Electron affinities of radicals (calculated, isolated molecules, 298.15 K, machine-learned potential, ±0.02 eV)

| radical | anion | electron affinity (eV) |
| --- | --- | --- |
| [C]#CCC=NCCN | [C-]#CCC=NCCN | 3.181 |
| C#CCC=NCC[NH] | C#CCC=NCC[NH-] | 1.099 |
| [C]#CCC=NCCO | [C-]#CCC=NCCO | 3.336 |
| C#CCC=NCC[O] | C#CCC=NCC[O-] | 2.205 |
| [C]#CCC=NCCc1ccccc1 | [C-]#CCC=NCCc1ccccc1 | 3.229 |
| [C]#CCC=NCCl | [C-]#CCC=NCCl | 3.293 |
| [C]#CCC=NCOC | [C-]#CCC=NCOC | 3.133 |
| [C]#CCC=NCSC | [C-]#CCC=NCSC | 3.178 |
| [C]#CCC=NC[N+](=O)[O-] | [C-]#CCC=NC[N+](=O)[O-] | 3.520 |
| [C]#CCC=NCc1ccccc1 | [C-]#CCC=NCc1ccccc1 | 3.147 |
| [C]#CCN=CCBr | [C-]#CCN=CCBr | 3.319 |
| [C]#CCN=CCC | [C-]#CCN=CCC | 3.158 |
| [C]#CCN=CCC(=O)OC | [C-]#CCN=CCC(=O)OC | 3.325 |
| C#CCN=C[CH]C(=O)OC | C#CCN=C[CH-]C(=O)OC | 2.364 |
| [C]#CCN=CCC(C)=O | [C-]#CCN=CCC(C)=O | 3.380 |
| C#CCN=C[CH]C(C)=O | C#CCN=C[CH-]C(C)=O | 2.457 |
| C#CCN=CCC([CH2])=O | C#CCN=CCC([CH2-])=O | 2.186 |